Computed proton affinities (isolated molecules, 298.15 K, machine-learned potential, ±0.5 kcal/mol)

COC(=O)C(C)CCS:

ion formed: atom, proton affinity (kcal/mol)
COC(=[OH+])C(C)CCS: O, 208.3
C[OH+]C(=O)C(C)CCS: O, 190.6

COC(=O)C(C)CCS(C)(=O)=O:

COC(=[OH+])C(C)CCS(C)(=O)=O: O, 215.2
C[OH+]C(=O)C(C)CCS(C)(=O)=O: O, 200.4

COC(=O)C(C)CC[N+](=O)[O-]:

COC(=[OH+])C(C)CC[N+](=O)[O-]: O, 204.2
C[OH+]C(=O)C(C)CC[N+](=O)[O-]: O, 188.7

COC(=O)CCC(C)C:

COC(=[OH+])CCC(C)C: O, 200.8
C[OH+]C(=O)CCC(C)C: O, 181.8

COC(=O)CCC(C)C#N:

COC(=[OH+])CCC(C)C#N: O, 203.0
COC(=O)CCC(C)C#[NH+]: N, 195.9
C[OH+]C(=O)CCC(C)C#N: O, 187.8

COC(=O)CCC(C)C(F)(F)F:

COC(=[OH+])CCC(C)C(F)(F)F: O, 200.0
C[OH+]C(=O)CCC(C)C(F)(F)F: O, 182.0

COC(=O)CCC(C)CN:

COC(=O)CCC(C)C[NH3+]: N, 235.1

COC(=O)CCC(C)Cl:

COC(=[OH+])CCC(C)Cl: O, 204.4
C[OH+]C(=O)CCC(C)Cl: O, 185.4

COC(=O)CCC(C)F:

COC(=[OH+])CCC(C)F: O, 207.0
C[OH+]C(=O)CCC(C)F: O, 189.0

COC(=O)CCC(C)N(C)C:

COC(=O)CCC(C)[NH+](C)C: N, 241.9

COC(=O)CCC(C)N[N+](=O)[O-]:

COC(=O)CCC(C)[NH2+][N+](=O)[O-]: N, 207.2
COC(=[OH+])CCC(C)N[N+](=O)[O-]: O, 205.4
C[OH+]C(=O)CCC(C)N[N+](=O)[O-]: O, 191.6

COC(=O)CCC(C)O:

COC(=[OH+])CCC(C)O: O, 216.7